**Bond dissociation enthalpies (calculated, isolated molecules, 298.15 K, machine-learned potential, ±2 kJ/mol)**

[N-]=[N+]=NC(=O)CC(=O)NCC=O:

bond,radicals formed,bond dissociation enthalpy (kJ/mol)
C-C,[CH2]NC(=O)CC(=O)N=[N+]=[N-] + [CH]=O,320
C-N,[N]=[N+]=[N-] + O=[C]CC(=O)NCC=O,330
C-H,[N-]=[N+]=NC(=O)CC(=O)N[CH]C=O + [H],338
C-C,[CH2]C(=O)N=[N+]=[N-] + O=[C]NCC=O,347
C-C,[N-]=[N+]=N[C]=O + [CH2]C(=O)NCC=O,357
C-H,[N-]=[N+]=NC(=O)CC(=O)NC[C]=O + [H],378
C-N,[N-]=[N+]=NC(=O)CC([NH])=O + [CH2]C=O,382
C-H,[N-]=[N+]=NC(=O)[CH]C(=O)NCC=O + [H],387
C-N,[N-]=[N+]=NC(=O)C[C]=O + [NH]CC=O,417
N-H,[N-]=[N+]=NC(=O)CC(=O)[N]CC=O + [H],467

[N-]=[N+]=NCC(=O)NCC=O:

bond,radicals formed,bond dissociation enthalpy (kJ/mol)
C-N,[N]=[N+]=[N-] + [CH2]C(=O)NCC=O,283
C-C,[CH2]NC(=O)CN=[N+]=[N-] + [CH]=O,323
C-C,[CH2]N=[N+]=[N-] + O=[C]NCC=O,333
C-H,[N-]=[N+]=NCC(=O)N[CH]C=O + [H],338
C-H,[N-]=[N+]=N[CH]C(=O)NCC=O + [H],360
C-N,[N-]=[N+]=NCC([NH])=O + [CH2]C=O,383
C-H,[N-]=[N+]=NCC(=O)NC[C]=O + [H],384
C-N,[N-]=[N+]=NC[C]=O + [NH]CC=O,414
N-H,[N-]=[N+]=NCC(=O)[N]CC=O + [H],462

[N-]=[N+]=NCC(=O)NCCc1ccccc1:

bond,radicals formed,bond dissociation enthalpy (kJ/mol)
C-N,[N]=[N+]=[N-] + [CH2]C(=O)NCCc1ccccc1,285
C-C,[CH2]NC(=O)CN=[N+]=[N-] + [CH2]c1ccccc1,302
C-C,[CH2]N=[N+]=[N-] + O=[C]NCCc1ccccc1,331
C-H,[N-]=[N+]=N[CH]C(=O)NCCc1ccccc1 + [H],363
C-H,[N-]=[N+]=NCC(=O)NC[CH]c1ccccc1 + [H],379
C-H,[N-]=[N+]=NCC(=O)N[CH]Cc1ccccc1 + [H],390
C-N,[N-]=[N+]=NC[C]=O + [NH]CCc1ccccc1,416
C-N,[N-]=[N+]=NCC([NH])=O + [CH2]Cc1ccccc1,418
C-C,[CH2]CNC(=O)CN=[N+]=[N-] + [c]1ccccc1,436
N-H,[N-]=[N+]=NCC(=O)[N]CCc1ccccc1 + [H],460
C-H,[N-]=[N+]=NCC(=O)NCCc1[c]cccc1 + [H],467
C-H,[N-]=[N+]=NCC(=O)NCCc1c[c]ccc1 + [H],470
C-H,[N-]=[N+]=NCC(=O)NCCc1cc[c]cc1 + [H],472

[N-]=[N+]=NCC(=O)NCS:

bond,radicals formed,bond dissociation enthalpy (kJ/mol)
C-N,[N]=[N+]=[N-] + [CH2]C(=O)NCS,284
C-S,[CH2]NC(=O)CN=[N+]=[N-] + [SH],287
C-C,[CH2]N=[N+]=[N-] + O=[C]NCS,335
C-H,[N-]=[N+]=N[CH]C(=O)NCS + [H],359
S-H,[N-]=[N+]=NCC(=O)NC[S] + [H],370
C-H,[N-]=[N+]=NCC(=O)N[CH]S + [H],385
C-N,[N-]=[N+]=NCC([NH])=O + [CH2]S,387
C-N,[N-]=[N+]=NC[C]=O + [NH]CS,411
N-H,[N-]=[N+]=NCC(=O)[N]CS + [H],455